**Conformers (calculated, isolated molecules, atoms numbered as in the SMILES, hydrogens last, ±0.4 kJ/mol)**

O=C(CCl)[C@H]1[C@H](/N=N/c2c[nH]cc2C(F)F)C[C@H]1Cl

conformer: shape | energy above the lowest (kJ/mol)
1: O1-C2-C3-Cl4 155°; O1-C2-C5-C6 14°; C5-C6-N7-N8 139°; N7-N8-C9-C10 174°; C12-C13-C14-F15 -8° | 0.00
2: O1-C2-C3-Cl4 -4°; O1-C2-C5-C6 -14°; C5-C6-N7-N8 123°; N7-N8-C9-C10 -177°; C12-C13-C14-F15 9° | 3.08
3: O1-C2-C3-Cl4 156°; O1-C2-C5-C6 14°; C5-C6-N7-N8 138°; N7-N8-C9-C10 4°; C12-C13-C14-F15 21° | 8.02
4: O1-C2-C3-Cl4 -114°; O1-C2-C5-C6 -142°; C5-C6-N7-N8 118°; N7-N8-C9-C10 -175°; C12-C13-C14-F15 10° | 8.05
5: O1-C2-C3-Cl4 118°; O1-C2-C5-C6 -14°; C5-C6-N7-N8 130°; N7-N8-C9-C10 -6°; C12-C13-C14-F15 -20° | 9.56

O=C(CCl)[C@@H]1[C@H](/N=N/c2c[nH]cc2C(F)F)C[C@H]1Cl

1: O1-C2-C3-Cl4 -176°; O1-C2-C5-C6 94°; C5-C6-N7-N8 140°; N7-N8-C9-C10 178°; C12-C13-C14-F15 -99° | 0.00
2: O1-C2-C3-Cl4 173°; O1-C2-C5-C6 101°; C5-C6-N7-N8 133°; N7-N8-C9-C10 169°; C12-C13-C14-F15 -8° | 3.93
3: O1-C2-C3-Cl4 95°; O1-C2-C5-C6 -36°; C5-C6-N7-N8 142°; N7-N8-C9-C10 177°; C12-C13-C14-F15 110° | 5.45
4: O1-C2-C3-Cl4 -16°; O1-C2-C5-C6 90°; C5-C6-N7-N8 129°; N7-N8-C9-C10 172°; C12-C13-C14-F15 110° | 5.52
5: O1-C2-C3-Cl4 144°; O1-C2-C5-C6 108°; C5-C6-N7-N8 109°; N7-N8-C9-C10 -12°; C12-C13-C14-F15 -121° | 12.00

O=C(CCl)[C@H]1C[C@H](OC(F)(F)F)CN[C@H]1Cc1ccccc1

1: O1-C2-C3-Cl4 159°; O1-C2-C5-C6 -8°; C6-C7-O8-C9 66°; C7-O8-C9-F10 -81°; N14-C15-C16-C17 -159°; C2 on C5 equatorial; O8 on C7 axial; C16 on C15 axial | 0.00
2: O1-C2-C3-Cl4 -11°; O1-C2-C5-C6 -21°; C6-C7-O8-C9 138°; C7-O8-C9-F10 -63°; N14-C15-C16-C17 -56°; C2 on C5 equatorial; O8 on C7 axial; C16 on C15 axial | 0.55
3: O1-C2-C3-Cl4 15°; O1-C2-C5-C6 118°; C6-C7-O8-C9 131°; C7-O8-C9-F10 58°; N14-C15-C16-C17 -169°; C2 on C5 axial; O8 on C7 equatorial; C16 on C15 equatorial | 2.87
4: O1-C2-C3-Cl4 -12°; O1-C2-C5-C6 -22°; C6-C7-O8-C9 65°; C7-O8-C9-F10 160°; N14-C15-C16-C17 -56°; C2 on C5 equatorial; O8 on C7 axial; C16 on C15 axial | 3.68
5: O1-C2-C3-Cl4 169°; O1-C2-C5-C6 -41°; C6-C7-O8-C9 108°; C7-O8-C9-F10 -58°; N14-C15-C16-C17 68°; C2 on C5 axial; O8 on C7 equatorial; C16 on C15 equatorial | 4.32

O=C(CCl)[C@H]1C[C@H](OC(F)(F)F)CN[C@@H]1Cc1ccccc1

1: O1-C2-C3-Cl4 137°; O1-C2-C5-C6 7°; C6-C7-O8-C9 136°; C7-O8-C9-F10 177°; N14-C15-C16-C17 60°; C2 on C5 axial; O8 on C7 equatorial; C16 on C15 axial | 0.00
2: O1-C2-C3-Cl4 1°; O1-C2-C5-C6 -89°; C6-C7-O8-C9 64°; C7-O8-C9-F10 -79°; N14-C15-C16-C17 -73°; C2 on C5 equatorial; O8 on C7 axial; C16 on C15 equatorial | 1.06
3: O1-C2-C3-Cl4 174°; O1-C2-C5-C6 -91°; C6-C7-O8-C9 178°; C7-O8-C9-F10 80°; N14-C15-C16-C17 -65°; C2 on C5 equatorial; O8 on C7 axial; C16 on C15 equatorial | 2.70
4: O1-C2-C3-Cl4 -120°; O1-C2-C5-C6 -76°; C6-C7-O8-C9 132°; C7-O8-C9-F10 178°; N14-C15-C16-C17 69°; C2 on C5 equatorial; O8 on C7 axial; C16 on C15 equatorial | 5.34
5: O1-C2-C3-Cl4 -122°; O1-C2-C5-C6 -75°; C6-C7-O8-C9 101°; C7-O8-C9-F10 -57°; N14-C15-C16-C17 62°; C2 on C5 equatorial; O8 on C7 axial; C16 on C15 equatorial | 11.18

O=C(CCl)[C@H]1C[C@@H](OC(F)(F)F)CN[C@H]1Cc1ccccc1

1: O1-C2-C3-Cl4 -126°; O1-C2-C5-C6 -140°; C6-C7-O8-C9 -133°; C7-O8-C9-F10 -177°; N14-C15-C16-C17 -59°; C2 on C5 equatorial; O8 on C7 equatorial; C16 on C15 axial | 0.00
2: O1-C2-C3-Cl4 97°; O1-C2-C5-C6 -151°; C6-C7-O8-C9 -115°; C7-O8-C9-F10 178°; N14-C15-C16-C17 -62°; C2 on C5 equatorial; O8 on C7 equatorial; C16 on C15 axial | 4.27
3: O1-C2-C3-Cl4 142°; O1-C2-C5-C6 -6°; C6-C7-O8-C9 -111°; C7-O8-C9-F10 -63°; N14-C15-C16-C17 -68°; C2 on C5 equatorial; O8 on C7 equatorial; C16 on C15 axial | 4.65
4: O1-C2-C3-Cl4 -148°; O1-C2-C5-C6 -34°; C6-C7-O8-C9 -132°; C7-O8-C9-F10 -176°; N14-C15-C16-C17 -67°; C2 on C5 equatorial; O8 on C7 equatorial; C16 on C15 axial | 9.51
5: O1-C2-C3-Cl4 70°; O1-C2-C5-C6 -113°; C6-C7-O8-C9 -116°; C7-O8-C9-F10 -61°; N14-C15-C16-C17 -71°; C2 on C5 axial; O8 on C7 axial; C16 on C15 equatorial | 11.33

O=C(CCl)[C@H]1C[C@@H](OC(F)(F)F)CN[C@@H]1Cc1ccccc1

1: O1-C2-C3-Cl4 -156°; O1-C2-C5-C6 -105°; C6-C7-O8-C9 -102°; C7-O8-C9-F10 56°; N14-C15-C16-C17 -63°; C2 on C5 equatorial; O8 on C7 equatorial; C16 on C15 equatorial | 0.00
2: O1-C2-C3-Cl4 161°; O1-C2-C5-C6 -70°; C6-C7-O8-C9 -134°; C7-O8-C9-F10 63°; N14-C15-C16-C17 -173°; C2 on C5 equatorial; O8 on C7 equatorial; C16 on C15 equatorial | 1.87
3: O1-C2-C3-Cl4 133°; O1-C2-C5-C6 -70°; C6-C7-O8-C9 -115°; C7-O8-C9-F10 59°; N14-C15-C16-C17 63°; C2 on C5 equatorial; O8 on C7 equatorial; C16 on C15 equatorial | 8.39
4: O1-C2-C3-Cl4 -119°; O1-C2-C5-C6 -80°; C6-C7-O8-C9 -132°; C7-O8-C9-F10 -56°; N14-C15-C16-C17 67°; C2 on C5 equatorial; O8 on C7 equatorial; C16 on C15 equatorial | 8.58
5: O1-C2-C3-Cl4 -78°; O1-C2-C5-C6 112°; C6-C7-O8-C9 -138°; C7-O8-C9-F10 -58°; N14-C15-C16-C17 159°; C2 on C5 equatorial; O8 on C7 equatorial; C16 on C15 equatorial | 10.53